# Calculated isomers (gas phase, 298.15 K)

## C13H17N3O3 (±0.8 kcal/mol)

isomer	enthalpy above the lowest of these (kcal/mol)
O=C(CO)N[C@@H]1CCCC[C@H]1C(=O)c1ncccn1	0.0
O=C(Nc1cccc(O)n1)N[C@@H]1C[C@@H]2OCCC[C@@H]21	0.3
CC(=O)c1cnc(C(=O)N[C@@H]2CCCCOC2)nc1	10.9
O=Cc1n[nH]c(/C=C/[C@@H]2CCCNCC2)c1C(=O)O	24.0
CC(=O)N(c1cnc(Cc2ccno2)o1)C(C)(C)C	37.9
COC(=O)NCc1ccn(/C=C\[C@@H]2CC[C@H]2C=O)n1	44.1
O=C(Nc1cccnc1)[C@@]1(/C=N/O)CCCOCC1	49.1
C#C[C@@H]1OC[C@H]2[C@@H](Cc3conc3N2CO)[C@@H]1NC	96.7
CC(=O)/C(=C/[C@@H]1CCc2nn[nH]c2C1)C1COOC1	104.1
C#C[C@@H](OC(=O)[C@@H]1CC[C@H]1C(C)(C)C)c1nnon1	118.1
C#C[C@@H]1C[C@@](C(=C)/C=C/NN)(C(=O)O)[C@@]1(C=C)NO	145.9

## C3H6ClNS (±0.16 kcal/mol)

isomer	enthalpy above the lowest of these (kcal/mol)
CS[N@@]1C[C@H]1Cl	0.0
CS[N@@]1C[C@@H]1Cl	0.0

## C6H10N2O3 (±0.5 kcal/mol)

isomer	enthalpy above the lowest of these (kcal/mol)
NC(=O)[C@@H]1CO[C@H](C(N)=O)C1	0.0
CC(=O)NC/N=C/CC(=O)O	8.8
C=CCNC(=O)[C@@H](N)C(=O)O	10.1
CC(=O)OC/C=N/CC(N)=O	13.4
NC(=O)[C@@H](NC1CC1)C(=O)O	17.0
CC(=O)NCC(=O)/N=C\CO	22.1

## C2H2O3 (±0.2 kcal/mol)

isomer	enthalpy above the lowest of these (kcal/mol)
O=CC(=O)O	0.0
O=C/C=[O+]/[O-]	111.1